Calculated reaction thermochemistry (isolated molecules, 298.15 K, ±4 kJ/mol):

reaction	heat of reaction (kJ/mol)
NCc1cccc(NC[N+](=O)[O-])c1 + O[N+](=O)[O-] -> NCc1ccc([N+](=O)[O-])c(NC[N+](=O)[O-])c1 + O	-131.9
NCc1cccc(NCc2ccccc2)c1 + ClCl -> NC(Cl)c1cccc(NCc2ccccc2)c1 + Cl	-143.5
Nc1cccc(NCC(=O)O)c1 + O[N+](=O)[O-] -> Nc1cc(NCC(=O)O)cc([N+](=O)[O-])c1 + O	-133.1
Nc1cccc(NCC2CC2)c1 + [H][H] -> CCCCNc1cccc(N)c1	-148.7
Nc1cccc(NCCc2ccccc2)c1 + O[N+](=O)[O-] -> Nc1cccc(NCCc2ccccc2[N+](=O)[O-])c1 + O	-115.4
Nc1cccc(NCO)c1 + O[N+](=O)[O-] -> Nc1cccc(NCO)c1[N+](=O)[O-] + O	-132.8